Tautomers (computed, gas phase, 298.15 K, ±0.7 kcal/mol)

tautomer A: tautomer B; ΔH (A to B) (kcal/mol); ΔG (A to B) (kcal/mol)
CC(O)=NC1CCC(B(O)O)NC1: CC(=O)NC1CCC(B(O)O)NC1; -10.0; -10.5
C=C(O)NC1CCC(B(O)O)NC1: CC(=O)NC1CCC(B(O)O)NC1; -21.9; -23.3
CS(=O)(=O)C1CC=C(O)C(c2ccccc2)C1: CS(=O)(=O)C1CCC(=O)C(c2ccccc2)C1; -7.5; -7.4
CS(=O)(=O)C1CCC(O)=C(c2ccccc2)C1: CS(=O)(=O)C1CCC(=O)C(c2ccccc2)C1; -4.4; -3.9
CC(=O)NCC(=O)OC(O)=Cc1ccncc1: CC(=O)NCC(=O)OC(=O)Cc1ccncc1; -15.0; -14.6
CC(O)=NC=C(O)OC(=O)Cc1ccncc1: CC(=O)NCC(=O)OC(=O)Cc1ccncc1; -26.9; -26.2
C=C(O)NC=C(O)OC(O)=Cc1ccncc1: CC(=O)NCC(=O)OC(=O)Cc1ccncc1; -63.8; -63.4
CC(=O)NC=C(O)OC(=O)C=C1C=CNC=C1: CC(=O)NCC(=O)OC(=O)Cc1ccncc1; -24.5; -24.4